Isomers of C10H19N5O3 (computed, isolated molecules, 298.15 K, machine-learned potential, ±0.3 kcal/mol):

isomer	ΔH relative to the lowest isomer listed (kcal/mol)
C[C@H](c1nnc(C(N)=O)o1)[C@H](NN)C(C)(C)CO	0.0
C[C@H](c1nnc(C(N)=O)o1)[C@@H](NN)C(C)(C)CO	0.5